Relaxed molecules: calculated positions (Å); atoms in the order of the SMILES, hydrogens last

atom,x (Å),y (Å),z (Å)
C1,-2.033,-1.395,-1.772
C2,-1.497,-0.197,-1.055
O3,-0.989,0.764,-1.568
O4,-1.647,-0.328,0.286
C5,-1.093,0.733,1.030
C6,-0.686,0.404,2.415
C7,0.373,0.652,1.361
C8,1.152,-0.501,0.850
C9,2.013,-0.435,-0.166
C10,2.253,0.816,-0.942
F11,2.714,0.495,-2.179
F12,3.225,1.575,-0.348
H13,-3.017,-1.655,-1.392
H14,-1.370,-2.239,-1.590
H15,-2.074,-1.189,-2.836
H16,-1.515,1.699,0.794
H17,-0.840,1.145,3.183
H18,-0.816,-0.623,2.722
H19,0.890,1.599,1.396
H20,1.009,-1.453,1.348
H21,2.582,-1.300,-0.476
H22,1.367,1.435,-1.061

Bonds of each atom but hydrogen, with their lengths:
C1: C2 1.496, H13 1.086, H14 1.089, H15 1.085
C2: C1 1.496, O3 1.202, O4 1.356
O3: C2 1.202
O4: C2 1.356, C5 1.409
C5: O4 1.409, C6 1.481, C7 1.505, H16 1.080
C6: C5 1.481, C7 1.515, H17 1.078, H18 1.080
C7: C5 1.505, C6 1.515, C8 1.482, H19 1.080
C8: C7 1.482, C9 1.333, H20 1.084
C9: C8 1.333, C10 1.492, H21 1.081
C10: C9 1.492, F11 1.359, F12 1.369, H22 1.087
F11: C10 1.359
F12: C10 1.369

Double bonds: C2=O3, C8=C9

C8=C9 Z: C7 and C10 on the same side

SMILES: CC(=O)O[C@H]1C[C@H]1/C=C\C(F)F

atom,x (Å),y (Å),z (Å)
C1,1.431,1.472,-0.703
O2,0.482,0.466,-1.030
C3,-0.333,0.082,0.056
C4,-1.288,-0.982,-0.520
C5,-0.641,-1.977,-1.374
N6,-0.147,-2.776,-2.049
O7,0.417,-0.392,1.151
C8,1.246,-1.527,0.916
B9,-1.198,1.319,0.628
O10,-1.355,1.493,1.955
O11,-1.802,2.185,-0.223
H12,1.970,1.691,-1.619
H13,2.127,1.121,0.057
H14,0.941,2.381,-0.344
H15,-1.791,-1.486,0.304
H16,-2.053,-0.485,-1.117
H17,1.788,-1.429,-0.022
H18,0.660,-2.445,0.896
H19,1.947,-1.567,1.745
H20,-0.830,0.843,2.431
H21,-1.573,2.013,-1.138

Bonds of each atom but hydrogen, with their lengths:
C1: O2 1.421, H12 1.085, H13 1.089, H14 1.093
O2: C1 1.421, C3 1.411
C3: O2 1.411, C4 1.541, O7 1.409, B9 1.614
C4: C3 1.541, C5 1.462, H15 1.089, H16 1.090
C5: C4 1.462, N6 1.157
N6: C5 1.157
O7: C3 1.409, C8 1.425
C8: O7 1.425, H17 1.088, H18 1.089, H19 1.086
B9: C3 1.614, O10 1.348, O11 1.356
O10: B9 1.348, H20 0.962
O11: B9 1.356, H21 0.959

Triple bond: C5#N6

SMILES: COC(CC#N)(OC)B(O)O

atom,x (Å),y (Å),z (Å)
C1,-1.790,2.394,-0.217
N2,-1.294,1.074,0.100
C3,-0.391,0.453,-0.682
O4,0.098,0.939,-1.689
C5,0.052,-0.920,-0.181
N6,-0.913,-1.504,0.749
C7,1.362,-0.757,0.538
C8,2.627,-0.961,-0.154
O9,2.099,-1.971,0.720
H10,-0.984,2.979,-0.650
H11,-2.608,2.355,-0.935
H12,-2.138,2.873,0.694
H13,-1.648,0.546,0.880
H14,0.233,-1.528,-1.071
H15,-0.473,-2.275,1.237
H16,-1.697,-1.894,0.242
H17,1.335,-0.119,1.414
H18,2.611,-1.211,-1.206
H19,3.517,-0.469,0.211

Bonds of each atom but hydrogen, with their lengths:
C1: N2 1.445, H10 1.086, H11 1.089, H12 1.086
N2: C1 1.445, C3 1.346, H13 1.006
C3: N2 1.346, O4 1.220, C5 1.527
O4: C3 1.220
C5: C3 1.527, N6 1.462, C7 1.503, H14 1.093
N6: C5 1.462, H15 1.013, H16 1.012
C7: C5 1.503, C8 1.456, O9 1.432, H17 1.084
C8: C7 1.456, O9 1.436, H18 1.081, H19 1.080
O9: C7 1.432, C8 1.436

Double bond: C3=O4

C5 [C@H]: H14, N6, C7 anticlockwise seen from C3

SMILES: CNC(=O)[C@H](N)[C@@H]1CO1